Tautomers (calculated, gas phase, 298.15 K, from a machine-learned potential, ±0.4 kcal/mol)

tautomer A: tautomer B; ΔH (A to B) (kcal/mol); ΔG (A to B) (kcal/mol); B at equilibrium (%)
C=COC(=O)CCCl: C=COC(O)=CCCl; 23.9; 24.0; <1
COc1nn[nH]n1: COc1nnn[nH]1; 0.3; 0.1; 44
CC(=O)CCC(C)N: C=C(O)CCC(C)N; 13.0; 12.9; <1
CC(=O)CCC(C)N: CC(O)=CCC(C)N; 7.4; 8.1; <1
O=C1CC1CF: OC1=C(CF)C1; 22.3; 21.6; <1
O=C1CC1CF: OC1=CC1CF; 20.5; 20.1; <1
COC(=O)C(N)C(=O)O: COC(=O)C(N)=C(O)O; 5.3; 6.3; <1
COC(=O)C(N)C(=O)O: COC(O)=C(N)C(=O)O; 8.3; 9.2; <1
COC(=O)C(N)C(=O)O: COC(O)C(=N)C(=O)O; 21.5; 21.3; <1
COC(=O)C(N)C(=O)O: COC(=O)C(=N)C(O)O; 21.0; 20.6; <1
Nc1ocnc1C(=O)O: N=C1OC=NC1C(=O)O; 13.5; 13.4; <1
Nc1ocnc1C(=O)O: N=C1OC=NC1=C(O)O; 15.1; 15.7; <1
CC(=O)NC1=NOCC1: CC(O)=NC1=CCON1; 24.8; 25.8; <1
CC(=O)NC1=NOCC1: CC(=O)NC1=CCON1; 17.8; 17.8; <1
CC(=O)NC1=NOCC1: CC(=O)N=C1CCON1; 8.4; 9.1; <1
CC(=O)NC1=NOCC1: CC(O)=NC1=NOCC1; 4.9; 6.0; <1
CCC(N)CC(=O)OC: CCC(N)C=C(O)OC; 22.5; 23.2; <1